**Geometry and vibrations (computed, isolated molecules, Å, at the energy minimum)**

**C=CC1CCN(C(C)C)CC1, C10H19N**

30
C10H19N
C 4.159 -0.586 -0.081
C 3.293 -0.347 0.903
C 1.865 0.081 0.745
C 0.920 -0.915 1.420
C -0.526 -0.468 1.279
N -0.877 -0.316 -0.124
C -2.318 -0.128 -0.328
C -2.698 -0.414 -1.774
C -2.856 1.234 0.113
C -0.043 0.703 -0.745
C 1.421 0.292 -0.695
H 5.170 -0.898 0.134
H 3.887 -0.479 -1.122
H 3.624 -0.476 1.929
H 1.749 1.038 1.272
H 1.040 -1.894 0.951
H 1.174 -1.018 2.477
H -0.662 0.473 1.841
H -1.193 -1.210 1.720
H -2.791 -0.894 0.292
H -3.783 -0.420 -1.881
H -2.308 -1.381 -2.085
H -2.310 0.349 -2.449
H -2.574 1.467 1.139
H -3.944 1.241 0.056
H -2.486 2.031 -0.533
H -0.354 0.830 -1.781
H -0.156 1.679 -0.245
H 1.545 -0.635 -1.258
H 2.032 1.061 -1.173

Harmonic vibrations (cm^-1): 64, 68, 108, 173, 196, 228, 246, 254, 276, 297, 320, 383, 408, 458, 477, 506, 544, 611, 663, 762, 831, 844, 883, 925, 933, 948, 951, 970, 996, 1004, 1025, 1048, 1077, 1095, 1132, 1145, 1153, 1174, 1183, 1214, 1231, 1283, 1289, 1306, 1323, 1338, 1350, 1360, 1371, 1378, 1399, 1404, 1415, 1423, 1429, 1458, 1480, 1491, 1493, 1495, 1503, 1508, 1510, 1520, 1690, 2911, 2919, 2977, 3031, 3032, 3034, 3036, 3040, 3069, 3082, 3085, 3092, 3109, 3115, 3116, 3129, 3132, 3155, 3240
Zero-point energy: 173.4 kcal/mol
Entropy at 298.15 K (vibrations below 60 cm^-1 counted as 60): 441.4 J/(mol K)
Rotational constants (GHz): 2.616, 0.563, 0.521

**O=C(C[C@@H]1CC[C@@H]2NCC[C@@H]2C1)c1cc2ncnnc2cn1, C16H19N5O**

41
C16H19N5O
O -1.104 0.347 -2.105
C -0.438 -0.509 -1.563
C -0.233 -0.576 -0.073
C -0.762 0.636 0.675
C 0.087 1.877 0.411
C -0.475 3.094 1.139
C -0.675 2.853 2.626
N 0.584 2.810 3.377
C 0.264 2.141 4.651
C -1.089 1.403 4.465
C -1.386 1.534 2.969
C -0.807 0.364 2.176
C 0.205 -1.584 -2.404
C 0.034 -1.557 -3.766
C 0.650 -2.568 -4.530
N 0.540 -2.621 -5.881
C 1.179 -3.622 -6.432
N 1.921 -4.591 -5.807
N 2.029 -4.550 -4.516
C 1.398 -3.542 -3.854
C 1.502 -3.475 -2.441
N 0.929 -2.533 -1.738
H -0.720 -1.497 0.267
H 0.829 -0.738 0.127
H -1.779 0.841 0.324
H 0.132 2.083 -0.659
H 1.114 1.673 0.736
H 0.171 3.961 0.999
H -1.444 3.341 0.700
H -1.265 3.677 3.041
H 1.243 2.238 2.864
H 1.073 1.467 4.930
H 0.180 2.890 5.439
H -1.866 1.889 5.053
H -1.041 0.361 4.782
H -2.458 1.605 2.770
H -1.395 -0.534 2.384
H 0.210 0.150 2.526
H -0.553 -0.781 -4.235
H 1.136 -3.725 -7.507
H 2.078 -4.232 -1.923

Harmonic vibrations (cm^-1): 16, 25, 33, 48, 78, 88, 121, 153, 174, 183, 192, 236, 261, 275, 338, 363, 368, 387, 417, 440, 449, 469, 504, 534, 560, 590, 594, 613, 662, 676, 716, 725, 770, 788, 795, 805, 820, 834, 849, 886, 905, 916, 917, 933, 957, 959, 962, 982, 982, 985, 1011, 1020, 1030, 1059, 1066, 1083, 1106, 1114, 1127, 1147, 1154, 1167, 1190, 1206, 1212, 1249, 1258, 1261, 1285, 1285, 1296, 1302, 1318, 1321, 1338, 1344, 1360, 1368, 1374, 1380, 1395, 1396, 1405, 1417, 1419, 1441, 1470, 1473, 1486, 1487, 1490, 1499, 1505, 1524, 1553, 1608, 1644, 1756, 2995, 2999, 3009, 3025, 3027, 3037, 3042, 3050, 3056, 3063, 3070, 3086, 3089, 3090, 3110, 3180, 3210, 3224, 3523
Zero-point energy: 213.9 kcal/mol
Entropy at 298.15 K (vibrations below 60 cm^-1 counted as 60): 574.1 J/(mol K)
Rotational constants (GHz): 1.061, 0.096, 0.092